Calculated reaction enthalpies from bond strengths (gas phase, 298.15 K, bond dissociation enthalpies in kJ/mol, ±3 kJ/mol)

CC(=O)Oc1ccnc(-c2ccccc2)n1 + Cl -> CC(=O)Oc1ccnc(-c2ccc(Cl)cc2)n1 + [H][H]: ΔH 60.4 kJ/mol
  broken: C-H in CC(=O)Oc1ccnc(-c2ccccc2)n1 471.8, Cl-H in Cl 431.1
  formed: C-Cl in CC(=O)Oc1ccnc(-c2ccc(Cl)cc2)n1 407.1, H-H in [H][H] 435.4